## Geometry, computed (isolated molecules, Å, at the energy minimum)

13
C3H4BNO4
C -0.56 0.58 -0.30
C -0.29 0.94 -1.53
N -0.46 -0.01 -2.62
H 0.04 1.91 -1.85
O 1.61 -0.76 1.28
H -1.74 0.36 1.37
O 0.18 -0.55 3.12
H 0.92 -0.94 3.58
C -0.75 0.23 0.94
B 0.41 -0.39 1.80
H 1.67 -0.66 0.33
O -0.25 0.43 -3.75
O -0.78 -1.16 -2.36
SMILES: O=[N+]([O-])C=C=CB(O)O